## Molecules in contact (calculated, gas phase, best geometry found, against the relaxed molecules far apart, ±0.1 kcal/mol)

pair: interaction energy (kcal/mol) | closest contact
- [OH-] with Cc1ccccc1: -17.2 | O···H 1.91 Å
- [SH-] with CC#N: -13.4 | S···H 2.49 Å
- ClCCCCCl with CN(C)C: -4.6 | H···N 2.47 Å
- CC(=O)[C@@H]1CS1 with NC=O: -9.5 | O···H 2.01 Å
- CSCC#CN with C=O: -7.1 | H···O 2.11 Å
- OCC#CBr with CNC(C)=O: -10.4 | H···O 1.77 Å
- CC(N)=S with O=c1cc[nH]c(=O)[nH]1: -10.7 | H···O 2.26 Å
- O=[N+]([O-])CCl with Clc1ccccc1: -6.6 | H···C 2.71 Å

17
[OH-] and Cc1ccccc1, interaction energy -17.2 kcal/mol
O -1.86 2.74 -0.16
H -2.54 3.41 -0.07
C 0.79 1.48 -1.05
C 0.46 0.19 -0.33
C -0.74 0.09 0.37
C -1.05 -1.10 1.04
C -0.18 -2.18 1.02
C 1.02 -2.08 0.32
C 1.33 -0.90 -0.35
H -0.04 2.19 -0.93
H 0.96 1.29 -2.11
H 1.70 1.91 -0.64
H -1.41 0.96 0.37
H -1.99 -1.17 1.58
H -0.43 -3.10 1.54
H 1.71 -2.91 0.29
H 2.27 -0.82 -0.89

8
[SH-] and CC#N, interaction energy -13.4 kcal/mol
S 0.10 -0.37 2.86
H -0.52 -1.56 2.73
C -0.18 0.46 -0.54
C 0.58 0.04 -1.71
N 1.17 -0.29 -2.65
H -0.11 1.54 -0.43
H -1.22 0.18 -0.66
H 0.18 -0.00 0.40